Calculated molecules in contact (isolated molecules, best geometry found, against the relaxed molecules far apart, ±0.4 kJ/mol):

pair	energy gained on contact (kJ/mol)
trimethylamine, CN(C)C with cyclopentane, C1CCCC1	13